## Enthalpies of isomers, calculated (isolated molecules, 298.15 K, ±0.3 kcal/mol)

### C4H8N2O3

isomer: relative enthalpy (kcal/mol)
O=[N+]([O-])C/C=N/CCO: 0.0
O=[N+]([O-])C/C=N\CCO: 3.2

### C15H20FN3O5

C#C[C@](C)(CN(c1coc(F)n1)[C@@]1(C(=C)O)NCCO1)OCCO: 0.0
C#C[C@](C)(CN(c1coc(F)n1)[C@]1(C(=C)O)NCCO1)OCCO: 1.8

### C6H6F3NO2

C=C/C=C(/N)C(=O)OC(F)(F)F: 3.8
C=C/C=C(\N)C(=O)OC(F)(F)F: 0.0

### C14H21N3O2S4

CC(C)[C@]12CS[C@H]1SCSCC[C@@H]2S(=O)(=O)Nc1ccncn1: 0.0
CC(C)[C@]12CS[C@@H]1SCSCC[C@@H]2S(=O)(=O)Nc1ccncn1: 3.8
CC(C)[C@]12CS[C@@H]1SCSCC[C@H]2S(=O)(=O)Nc1ccncn1: 3.3
CC(C)[C@]12CS[C@H]1SCSCC[C@H]2S(=O)(=O)Nc1ccncn1: 4.1